Geometry, calculated (gas phase, Å, at the energy minimum):

NC(=O)c1ccc2c(Br)nc(O[C@@H](N)C(F)F)nc2c1, C11H9BrF2N4O2:

29
C11H9BrF2N4O2
C -1.2370 1.1008 -1.1753
N 3.7487 1.4484 -2.0610
H 4.6381 1.6771 -2.4676
N -2.6367 -0.1334 0.3360
O -1.7398 -1.3611 1.9667
H 0.2608 -1.3408 2.4885
C -1.0417 1.9730 -2.2674
Br -4.0866 1.2508 -1.5029
O 2.8445 3.2520 -3.0818
C -1.4853 -0.5557 0.9288
H -0.9495 -1.0731 4.4873
H 2.0042 0.5762 -0.3036
C 0.2288 2.3226 -2.6431
H -1.9007 2.3595 -2.7953
C -0.1259 0.5920 -0.4688
H 0.4634 -3.8034 2.6262
N -0.8912 -1.9936 4.0796
C -0.6291 -1.9305 2.6892
F -1.4963 -4.1061 2.4647
C -0.4133 -3.3426 2.1754
H 3.5959 0.5010 -1.7728
H -1.7511 -2.4916 4.2644
N -0.2648 -0.2453 0.5988
C 1.1733 0.9588 -0.8794
C 1.3462 1.8030 -1.9518
C -2.4947 0.6610 -0.6738
F -0.2690 -3.3362 0.8316
H 0.4077 2.9996 -3.4647
C 2.7009 2.2378 -2.4278

Rotational constants (GHz): 0.273, 0.180, 0.116

OCCN1CCCC[C@@H]2[C@@H](/N=C/c3ccon3)CCC[C@@H]21, C16H25N3O2:

46
C16H25N3O2
C 1.1354 0.0107 0.3614
C -0.1839 0.7619 0.5749
H -3.4368 -1.4099 1.2076
H 2.4433 -1.3380 1.4041
H -3.6455 -1.8437 -0.4838
O -1.8735 -3.9120 -0.3834
H 1.0246 -0.6847 -0.4836
O 5.5461 2.6323 -2.4301
N 2.1810 0.9855 0.0934
H -1.6727 -1.5694 2.6337
H -3.6126 0.4813 -1.2932
H -0.0242 1.3887 1.4584
H 0.7044 -2.1927 3.0010
H -2.1782 0.4379 1.2678
C 2.8572 0.8386 -0.9716
C 4.3570 2.9280 -0.5808
C 5.3638 3.4051 -1.3437
C -2.5758 0.6362 -1.6002
C -0.5000 1.7239 -0.5948
H -0.0730 2.6981 -0.3563
H -2.1154 -3.4326 1.6123
H -0.7546 -0.4963 -1.7385
H -3.5674 -3.9130 0.7259
C -2.9439 -1.8817 0.3512
H -0.7246 -0.1625 3.0588
C 1.5311 -0.7750 1.6091
C -0.8762 -0.9152 2.2800
N 4.6267 1.5977 -2.3958
C -2.6422 -3.3424 0.6576
C -1.9860 1.8750 -0.8991
C -1.7745 -0.6466 -1.3836
C 0.4129 -1.6987 2.0732
C -1.3140 -0.1902 1.0042
H 0.2489 -2.4826 1.3316
N -1.7156 -1.1663 -0.0179
H 0.0167 1.3966 -1.5005
H -2.5986 0.8122 -2.6782
H -2.1326 2.7494 -1.5341
H -2.1914 -1.4397 -2.0044
H -1.1825 -3.2596 -0.5510
H 3.9638 3.3066 0.3431
H 6.0246 4.2489 -1.2576
H -2.5259 2.0836 0.0255
C 3.9276 1.7777 -1.2997
H 1.7695 -0.0530 2.3949
H 2.6868 0.0300 -1.6879

Rotational constants (GHz): 0.601, 0.147, 0.138